Electron affinities of radicals (computed, isolated molecules, 298.15 K, ±0.6 kcal/mol)

radical,anion,electron affinity (kcal/mol)
CC(=O)c1cccc(N[CH]C=O)c1,CC(=O)c1cccc(N[CH-]C=O)c1,40.8
[CH2]C(=O)c1cccc(NCC2CC2)c1,[CH2-]C(=O)c1cccc(NCC2CC2)c1,45.7
CC(=O)c1cccc([N]CC2CC2)c1,CC(=O)c1cccc([N-]CC2CC2)c1,47.6
[CH2]C(=O)c1cccc(NCC=O)c1,[CH2-]C(=O)c1cccc(NCC=O)c1,48.5
CC(=O)c1cccc([N]CC=O)c1,CC(=O)c1cccc([N-]CC=O)c1,53.1